Computed conformers (gas phase, atoms numbered as in the SMILES, hydrogens last, machine-learned potential, ±0.1 kcal/mol)

**C[C@H]1C[C@@H](OC(F)(F)F)C[C@]2(/N=N/c3cc[nH]n3)CCCN[C@H]2N1**

| conformer | shape | ΔE (kcal/mol) |
| --- | --- | --- |
| 1 | C3-C4-O5-C6 -132°; C4-O5-C6-F7 -176°; C10-C11-N12-N13 -91°; N12-N13-C14-C15 0°; C10 on C11 equatorial; N12 on C11 axial; N24 on C23 equatorial | 0.00 |
| 2 | C3-C4-O5-C6 -130°; C4-O5-C6-F7 63°; C10-C11-N12-N13 -92°; N12-N13-C14-C15 0°; C10 on C11 equatorial; N12 on C11 axial; N24 on C23 equatorial | 0.00 |
| 3 | C3-C4-O5-C6 -131°; C4-O5-C6-F7 -177°; C10-C11-N12-N13 -42°; N12-N13-C14-C15 3°; C10 on C11 equatorial; N12 on C11 axial; N24 on C23 equatorial | 0.56 |
| 4 | C3-C4-O5-C6 -121°; C4-O5-C6-F7 -58°; C10-C11-N12-N13 -52°; N12-N13-C14-C15 -4°; C10 on C11 equatorial; N12 on C11 axial; N24 on C23 equatorial | 2.61 |

**O=[N+]([O-])c1ccc(/C=C/C=C/C=C/CCO)cc1**

| conformer | shape | ΔE (kcal/mol) |
| --- | --- | --- |
| 1 | O1-N2-C4-C5 179°; C6-C7-C8-C9 4°; C8-C9-C10-C11 -179°; C10-C11-C12-C13 180°; C12-C13-C14-C15 -121° | 0.00 |
| 2 | O1-N2-C4-C5 180°; C6-C7-C8-C9 2°; C8-C9-C10-C11 -179°; C10-C11-C12-C13 -180°; C12-C13-C14-C15 116° | 0.29 |
| 3 | O1-N2-C4-C5 180°; C6-C7-C8-C9 -3°; C8-C9-C10-C11 179°; C10-C11-C12-C13 180°; C12-C13-C14-C15 115° | 0.43 |
| 4 | O1-N2-C4-C5 178°; C6-C7-C8-C9 -9°; C8-C9-C10-C11 179°; C10-C11-C12-C13 179°; C12-C13-C14-C15 13° | 0.46 |
| 5 | O1-N2-C4-C5 -180°; C6-C7-C8-C9 -3°; C8-C9-C10-C11 180°; C10-C11-C12-C13 180°; C12-C13-C14-C15 123° | 0.77 |

**CN(CO)C(=O)CCCl**

| conformer | shape | ΔE (kcal/mol) |
| --- | --- | --- |
| 1 | C1-N2-C3-O4 92°; N2-C3-O4-H15 71°; C1-N2-C5-O6 -163°; N2-C5-C7-C8 173°; C5-C7-C8-Cl9 180°; hydrogen bond O4-H···O6 2.29 Å | 0.00 |
| 2 | C1-N2-C3-O4 -87°; N2-C3-O4-H15 -69°; C1-N2-C5-O6 156°; N2-C5-C7-C8 120°; C5-C7-C8-Cl9 -68°; hydrogen bond O4-H···O6 2.28 Å | 0.66 |
| 3 | C1-N2-C3-O4 -70°; N2-C3-O4-H15 -65°; C1-N2-C5-O6 -5°; N2-C5-C7-C8 -123°; C5-C7-C8-Cl9 71° | 0.78 |
| 4 | C1-N2-C3-O4 95°; N2-C3-O4-H15 69°; C1-N2-C5-O6 -167°; N2-C5-C7-C8 -166°; C5-C7-C8-Cl9 75°; hydrogen bond O4-H···O6 2.29 Å | 1.07 |
| 5 | C1-N2-C3-O4 91°; N2-C3-O4-H15 71°; C1-N2-C5-O6 -160°; N2-C5-C7-C8 -94°; C5-C7-C8-Cl9 -179°; hydrogen bond O4-H···O6 2.27 Å | 1.53 |